Calculated forces (eV/Å, ±0.009) and positions (Å), distorted molecules. Atoms in the order of the SMILES, hydrogens last

## C[S@@](=O)/C=C/C=C\C=C\CN

Energy above the relaxed shape: 4.963 eV

24
forces, positions
C 6.331 -2.677 3.053 2.244 -2.668 3.201
S -7.109 5.018 1.438 0.661 -2.384 3.102
O 1.573 -4.552 -1.184 0.308 -0.784 3.453
C -3.280 13.628 2.630 0.423 -2.601 1.367
C 2.631 -2.308 -0.859 -0.036 -1.543 0.598
C -2.988 5.606 4.184 -0.030 -1.713 -0.914
C 2.345 -3.643 -5.687 -0.620 -0.588 -1.495
C -1.791 1.608 -3.038 -0.762 0.766 -1.117
C 1.158 -2.217 0.150 -1.220 1.738 -2.036
C 2.433 -0.299 3.620 -1.510 3.142 -1.677
N 3.476 1.251 -0.370 -0.817 4.094 -2.476
H -0.857 0.656 -3.939 2.594 -2.699 4.460
H 0.693 0.939 0.458 2.795 -2.072 2.496
H -1.000 0.965 0.477 2.552 -3.717 2.867
H 2.571 -11.527 -3.444 0.636 -3.449 1.213
H -0.239 -1.654 0.106 -0.090 -0.489 0.984
H 0.401 -2.254 -1.204 0.098 -2.601 -1.392
H -0.518 1.197 3.153 -0.626 -0.829 -2.733
H 0.064 0.995 1.499 -0.576 0.966 -0.113
H 0.062 0.044 1.675 -1.317 1.490 -3.145
H -3.720 0.289 -0.371 -2.475 3.368 -1.844
H -0.091 0.036 -1.917 -1.365 3.224 -0.508
H -1.060 -0.543 -0.511 0.215 4.017 -2.304
H -1.085 -0.558 0.081 -0.885 5.078 -2.196

## Clc1ccc([C@@H]2C=C(c3cccs3)C2)cc1

Energy above the relaxed shape: 0.501 eV

27
forces, positions
Cl -0.166 -0.048 -0.495 1.231 1.037 5.865
C -1.151 1.112 0.890 1.234 0.596 4.163
C 2.357 -2.126 -1.525 2.224 -0.195 3.714
C -1.420 1.180 1.109 2.275 -0.570 2.330
C 1.998 -1.040 -0.330 1.265 -0.104 1.456
C -1.039 -0.158 1.249 1.314 -0.481 -0.013
C 1.717 1.944 -0.246 0.906 0.554 -1.004
C -1.281 -1.599 -0.117 -0.137 -0.093 -1.477
C 2.433 2.446 0.500 -1.130 0.087 -2.508
C -3.734 -3.298 -0.554 -2.128 -0.695 -2.809
C -0.623 -1.369 0.419 -2.981 -0.232 -3.882
C -0.262 1.707 -1.190 -2.520 0.924 -4.357
S 0.606 0.115 0.250 -1.146 1.493 -3.539
C 0.635 1.174 -0.680 0.039 -1.294 -0.518
C -1.999 1.398 -0.299 0.295 0.709 1.969
C -0.122 0.037 0.811 0.248 1.078 3.298
H -0.781 0.520 -0.452 3.016 -0.599 4.381
H 0.325 -0.301 -0.187 3.075 -1.184 1.980
H 0.441 -0.338 -0.308 2.253 -0.966 -0.197
H -0.407 -0.651 0.249 1.389 1.511 -1.284
H 0.417 0.645 -0.274 -2.375 -1.633 -2.277
H 0.960 0.220 0.536 -3.901 -0.713 -4.279
H 0.180 -0.289 0.278 -2.952 1.542 -5.146
H -0.169 -0.147 0.335 -0.751 -1.401 0.206
H -0.052 -0.416 -0.130 0.287 -2.223 -1.002
H 0.804 -0.567 0.346 -0.507 1.141 1.324
H 0.336 -0.151 -0.185 -0.558 1.702 3.687

## C#CCO/C=C\C(C)(C)C

Energy above the relaxed shape: 4.084 eV

24
forces, positions
C -2.667 -4.149 -0.322 -0.096 -3.505 -2.664
C 5.066 7.369 0.551 0.519 -2.536 -2.547
C -5.325 -2.886 -2.102 1.314 -1.132 -2.384
O -1.572 2.538 3.179 0.827 -0.474 -1.341
C 4.766 -5.396 -7.907 -0.483 0.109 -1.292
C -6.119 6.413 4.247 -0.864 0.515 -0.204
C -0.116 -5.386 2.945 -0.291 0.993 1.065
C -0.135 2.589 -0.722 -1.339 1.652 1.930
C -8.042 4.800 3.305 1.006 1.709 1.090
C -2.681 -0.298 0.434 0.045 -0.455 1.797
H -0.674 -1.064 -0.156 -0.651 -4.375 -2.654
H 4.030 -1.043 0.142 2.272 -1.246 -2.144
H 0.342 0.186 -1.109 1.122 -0.579 -3.275
H 0.316 0.417 1.117 -1.040 -0.079 -2.245
H 1.540 -0.918 1.222 -1.907 0.994 -0.483
H 0.327 -1.832 0.611 -1.609 2.707 1.492
H -0.116 -0.256 -0.047 -0.933 1.875 2.921
H -0.062 -0.101 0.035 -2.251 1.073 2.007
H 0.612 0.285 0.914 1.312 1.999 2.050
H 7.784 -4.839 -6.427 1.572 1.400 0.461
H 0.389 1.773 0.630 0.653 2.518 0.454
H 2.524 1.777 -0.626 -0.962 -1.136 2.002
H -0.020 -0.050 0.349 0.489 -0.225 2.759
H -0.165 0.071 -0.264 0.766 -1.043 1.235

## C=C[C@@H](C)N/C=C\c1ccc(F)cc1

Energy above the relaxed shape: 0.491 eV

28
forces, positions
C -0.025 -0.044 0.034 1.664 -3.248 2.468
C 0.266 0.157 0.102 0.926 -2.965 1.397
C 2.370 1.493 0.764 1.308 -1.953 0.360
C 0.203 0.128 0.069 1.522 -2.622 -0.990
N 0.322 -0.169 0.043 0.239 -0.964 0.215
C -0.051 0.057 0.077 -0.014 -0.134 1.295
C 0.015 -0.040 -0.050 -0.553 1.100 1.270
C -0.004 -0.005 -0.016 -0.969 1.853 0.083
C 0.005 -0.001 0.013 -1.492 1.238 -1.062
C 0.006 -0.020 0.020 -1.875 1.984 -2.173
C -0.010 0.017 -0.031 -1.738 3.357 -2.128
F 0.004 -0.005 0.009 -2.104 4.085 -3.198
C 0.010 0.016 0.017 -1.247 4.010 -1.011
C -0.013 -0.034 -0.013 -0.870 3.251 0.088
H -0.005 0.000 -0.016 1.363 -4.006 3.177
H -0.016 0.008 -0.015 2.594 -2.728 2.659
H -0.002 0.021 -0.034 -0.011 -3.482 1.220
H -3.048 -1.619 -1.008 2.434 -1.380 0.735
H -0.027 0.020 -0.004 2.330 -3.348 -0.927
H -0.026 0.006 0.030 0.612 -3.135 -1.302
H -0.008 -0.021 0.006 1.782 -1.883 -1.749
H 0.022 0.006 -0.016 0.282 -0.476 -0.668
H 0.008 -0.001 -0.004 0.247 -0.571 2.250
H 0.006 0.004 0.017 -0.656 1.600 2.222
H -0.005 0.010 0.001 -1.647 0.168 -1.073
H -0.003 -0.001 -0.006 -2.287 1.515 -3.054
H -0.003 0.002 -0.004 -1.166 5.086 -1.011
H 0.008 0.015 0.016 -0.484 3.746 0.968

## C[C@@H](CCC(=O)O)N=[N+]=[N-]

Energy above the relaxed shape: 0.368 eV

19
forces, positions
C 6.005 -0.502 0.851 -0.271 -1.083 -2.058
C 0.100 -0.015 0.002 0.146 -0.296 -0.830
C -0.006 0.005 -0.037 -0.519 -0.822 0.430
C -0.019 -0.018 0.033 -0.167 -0.032 1.678
C -0.018 0.016 -0.012 -0.762 1.348 1.683
O 0.005 0.001 0.008 -1.539 1.786 0.874
O 0.004 -0.014 0.000 -0.331 2.071 2.736
N 0.012 0.020 0.025 1.614 -0.398 -0.607
N -0.006 -0.007 0.016 2.289 0.130 -1.489
N 0.010 0.006 -0.018 3.001 0.587 -2.248
H -6.320 0.538 -0.882 -1.217 -1.003 -2.192
H 0.108 -0.021 0.018 0.228 -0.711 -2.952
H 0.098 -0.009 0.007 -0.021 -2.136 -1.934
H 0.000 -0.016 0.003 -0.114 0.758 -0.960
H 0.000 0.003 -0.002 -0.218 -1.861 0.569
H 0.006 -0.005 0.010 -1.598 -0.804 0.275
H 0.008 0.008 -0.016 -0.532 -0.536 2.576
H 0.013 -0.002 -0.005 0.912 0.060 1.796
H -0.004 0.009 0.000 -0.768 2.929 2.672

## O=C1NC(=O)[C@@H](C2CC2)[C@@H]1CF

Energy above the relaxed shape: 0.577 eV

22
forces, positions
O 0.025 0.008 0.017 2.034 2.676 -1.049
C -0.108 -0.110 -0.030 1.447 1.627 -0.993
N -0.005 -0.079 0.248 1.441 0.653 -1.971
C -1.277 0.249 -0.043 0.642 -0.446 -1.687
O 0.218 -0.056 0.043 0.540 -1.418 -2.387
C 9.140 -1.818 2.188 -0.191 -0.141 -0.397
C -1.120 0.705 -0.704 -0.029 -1.339 0.573
C 0.006 -0.110 0.077 -1.117 -1.475 1.605
C 0.024 -0.095 0.111 -1.051 -2.425 0.440
C -1.201 -0.037 -0.384 0.603 1.107 0.163
C 0.168 0.192 0.062 -0.339 2.170 0.673
F 0.014 -0.007 -0.008 -1.283 2.452 -0.307
H 0.056 -0.050 0.014 1.963 0.737 -2.828
H -5.789 1.209 -1.358 -1.104 0.051 -0.628
H 0.048 0.283 -0.230 0.964 -1.647 0.876
H 0.010 0.003 0.026 -1.903 -0.735 1.600
H -0.022 -0.016 0.006 -0.848 -1.847 2.581
H 0.014 -0.022 -0.017 -1.786 -2.318 -0.342
H -0.031 -0.023 0.016 -0.731 -3.438 0.629
H -0.142 -0.278 -0.066 1.298 0.865 0.972
H 0.010 -0.006 0.005 -0.874 1.827 1.557
H -0.038 0.058 0.027 0.202 3.088 0.888

## C=C[C@@H](Br)CCl

Energy above the relaxed shape: 7.225 eV

12
forces, positions
C -3.999 -17.864 26.107 -1.158 0.601 -1.755
C -8.053 2.896 -2.042 0.105 0.020 -0.994
C -1.398 -3.724 0.597 -0.024 -0.456 0.345
Br 0.164 -0.299 0.041 0.594 -2.403 0.163
C -8.160 -6.314 1.782 0.937 0.097 1.388
Cl -2.729 8.478 1.874 0.398 1.537 1.682
H 11.635 15.767 -24.305 -0.823 0.980 -2.323
H -2.062 0.046 0.426 -2.070 0.357 -1.365
H 2.327 0.530 -1.227 1.044 0.132 -1.370
H 2.549 1.493 -0.317 -1.134 -0.742 0.670
H 1.080 -0.632 -0.247 0.711 -0.459 2.299
H 8.648 -0.379 -2.690 1.814 0.202 1.122

## CP(C)/C=C\C=N\Cl

Energy above the relaxed shape: 2.124 eV

17
forces, positions
C 2.323 -0.009 3.918 1.951 1.009 0.580
P -3.631 -0.117 -0.324 0.870 0.288 -0.578
C 3.127 -1.121 1.231 0.246 1.910 -1.463
C 0.073 1.646 -0.886 -0.633 0.091 0.635
C 3.488 1.084 -0.458 -1.461 -0.987 0.737
C -6.554 1.230 4.561 -1.076 -2.252 0.080
N 0.286 -0.323 0.217 -1.950 -3.156 0.348
Cl 0.091 -0.540 -0.327 -1.633 -4.648 -0.415
H -1.074 2.254 -2.418 2.325 0.158 1.433
H -0.348 0.707 1.204 2.844 1.149 -0.089
H 1.084 -1.956 -1.783 1.564 1.951 1.224
H -1.059 -0.638 -1.892 -0.641 1.673 -1.948
H -2.357 -0.066 1.006 1.195 2.225 -2.077
H 0.837 0.707 0.256 -0.138 2.560 -0.688
H 0.233 -1.994 -0.669 -0.858 1.103 1.170
H -1.216 -0.415 0.403 -2.150 -0.969 1.532
H 4.697 -0.449 -4.040 -0.403 -2.341 -0.598